Computed heats of reaction (isolated molecules, 298.15 K, ±0.6 kcal/mol):

reaction	type	ΔH (kcal/mol)
CC(=O)CCCN=O + NO (hydroxylamine) -> CC(CCCN=O)=NO + O (water)	oxime formation	-9.6
CC(=O)CCCN=O + [H][H] (hydrogen) -> CC(O)CCCN=O	hydrogenation of the C=O bond	-12.2
CC(=O)CCCN=O + C#N (hydrogen cyanide) -> CC(O)(C#N)CCCN=O	addition of hydrogen cyanide to the carbonyl group	-9.3
CC(=O)CCCN=O + ClCl (chlorine) -> CC(=O)CCC(Cl)N=O + Cl (hydrogen chloride)	chlorination of a saturated carbon	-29.0
CC(=O)CCCN=O + C (methane) -> CCC(C)=O (2-butanone) + CCN=O	exchange of groups with methane	2.3
CC(=O)CCCN=O + ClCl (chlorine) -> O=NCCCC(=O)CCl + Cl (hydrogen chloride)	chlorination of a saturated carbon	-24.5
CC(=O)CCCN=O + O (water) -> CC(O)(O)CCCN=O	hydration of the carbonyl group	-4.5
CC(=O)CCCN=O + CN (methylamine) -> CN=C(C)CCCN=O + O (water)	imine formation with methylamine	0.0
CC(=O)OC(C)N=O + ClCl (chlorine) -> CC(=O)OC(CCl)N=O + Cl (hydrogen chloride)	chlorination of a saturated carbon	-24.6
CC(=O)OC(C)N=O + O (water) -> CC(=O)O (acetic acid) + CC(O)N=O	hydrolysis of the C(=O)-O bond	0.0
CC(=O)OC(C)N=O + ClCl (chlorine) -> CC(=O)OC(C)(Cl)N=O + Cl (hydrogen chloride)	chlorination of a saturated carbon	-25.3
CC(=O)OC(C)N=O + C (methane) -> CC (ethane) + CC(=O)OCN=O	exchange of groups with methane	7.6
CC(=O)OCC(N)N=O + ClCl (chlorine) -> NC(COC(=O)CCl)N=O + Cl (hydrogen chloride)	chlorination of a saturated carbon	-24.3
CC(=O)OCC(N)N=O + ClCl (chlorine) -> CC(=O)OCC(N)(Cl)N=O + Cl (hydrogen chloride)	chlorination of a saturated carbon	-32.7
CC(=O)OCC(N)N=O + C (methane) -> CCOC(C)=O (ethyl acetate) + NCN=O	exchange of groups with methane	2.9
CC(=O)OCC(N)N=O + C (methane) -> CC (ethane) + NC(COC=O)N=O	exchange of groups with methane	8.6
CC(=O)OCC(N)N=O + O (water) -> CC(=O)O (acetic acid) + NC(CO)N=O	hydrolysis of the C(=O)-O bond	1.1
CC(=O)OCCN=O + C (methane) -> CC (ethane) + O=COCCN=O	exchange of groups with methane	10.4
CC(=O)OCCN=O + O (water) -> CC(=O)O (acetic acid) + O=NCCO	hydrolysis of the C(=O)-O bond	2.7
CC(=O)OCCN=O + ClCl (chlorine) -> CC(=O)OCC(Cl)N=O + Cl (hydrogen chloride)	chlorination of a saturated carbon	-27.3
CC(=O)OCCN=O + ClCl (chlorine) -> CC(=O)OC(Cl)CN=O + Cl (hydrogen chloride)	chlorination of a saturated carbon	-28.9
CC(=O)OCCN=O + C (methane) -> CCN=O + COC(C)=O (methyl acetate)	exchange of groups with methane	3.3
CC(Br)N=O + N (ammonia) -> CC(N)N=O + Br (hydrogen bromide)	exchange of bromine for amino	-1.8
CC(Br)N=O + Cl (hydrogen chloride) -> CC(Cl)N=O + Br (hydrogen bromide)	exchange of bromine for chlorine	1.9
CC(Br)N=O + C (methane) -> CC (ethane) + O=NCBr	exchange of groups with methane	7.7
CC(Br)N=O + ClCl (chlorine) -> O=NC(Br)CCl + Cl (hydrogen chloride)	chlorination of a saturated carbon	-25.7
CC(Br)N=O -> C=CN=O + Br (hydrogen bromide)	loss of hydrogen bromide	14.8
CC(Br)N=O + ClCl (chlorine) -> CC(Cl)(Br)N=O + Cl (hydrogen chloride)	chlorination of a saturated carbon	-26.8
CC(C#N)N=O + C (methane) -> C#N (hydrogen cyanide) + CC(C)N=O	exchange of groups with methane	2.9
CC(C#N)N=O + C (methane) -> CC#N (acetonitrile) + CCN=O	exchange of groups with methane	-2.6
CC(C#N)N=O + ClCl (chlorine) -> CC(Cl)(C#N)N=O + Cl (hydrogen chloride)	chlorination of a saturated carbon	-24.4
CC(C#N)N=O + ClCl (chlorine) -> N#CC(CCl)N=O + Cl (hydrogen chloride)	chlorination of a saturated carbon	-24.5
CC(C#N)N=O + O (water) -> CC(N=O)C(N)=O	addition of water to the C≡N bond	-21.8